## Reaction thermochemistry, computed (isolated molecules, 298.15 K, ±3 kJ/mol)

reaction: type; heat of reaction (kJ/mol)
N#CNC(Cl)c1nnns1 + Cl → N#CNCc1nnns1 + ClCl: reverse of the chlorination of a saturated carbon; 114
CNC#N + Cc1nnns1 → N#CNCc1nnns1 + C: reverse of the exchange of groups with methane; -2
NC(=O)NCc1nnns1 → N#CNCc1nnns1 + O: reverse of the addition of water to the C≡N bond; 149
NC(=O)NNc1nnon1 → N#CNNc1nnon1 + O: reverse of the addition of water to the C≡N bond; 149
CCCS(=O)(=O)NC#N → N#CNS(=O)(=O)C1CC1 + [H][H]: reverse of the opening of the three-membered ring with hydrogen; 150
NC(=O)NS(=O)(=O)C1CC1 → N#CNS(=O)(=O)C1CC1 + O: reverse of the addition of water to the C≡N bond; 151
CC(C)S(=O)(=O)NC#N → N#CNS(=O)(=O)C1CC1 + [H][H]: reverse of the opening of the three-membered ring with hydrogen; 160
N#CNS(=O)(=O)C1(Cl)CC1 + Cl → N#CNS(=O)(=O)C1CC1 + ClCl: reverse of the chlorination of a saturated carbon; 103
N#CNc1n[nH]c(Cl)n1 + Cl → N#CNc1nc[nH]n1 + ClCl: reverse of the chlorination of the aromatic ring; 107
N#CNc1n[nH]c([N+](=O)[O-])n1 + O → N#CNc1nc[nH]n1 + O[N+](=O)[O-]: reverse of the nitration of the aromatic ring with nitric acid; 86
NC(=O)Nc1nc[nH]n1 → N#CNc1nc[nH]n1 + O: reverse of the addition of water to the C≡N bond; 151